## Computed conformers (gas phase, atoms numbered as in the SMILES, hydrogens last, ±0.004 eV)

### COC(=O)[C@]12CCCSC[C@H]1C[C@@H](/N=N/c1nnn[nH]1)O2

conformer: shape | energy above the lowest (eV)
1: C1-O2-C3-O4 0°; O2-C3-C5-C6 51°; C12-C13-N14-N15 107°; N14-N15-C16-N17 175° | 0.000
2: C1-O2-C3-O4 0°; O2-C3-C5-C6 45°; C12-C13-N14-N15 -47°; N14-N15-C16-N17 177° | 0.015
3: C1-O2-C3-O4 -1°; O2-C3-C5-C6 -116°; C12-C13-N14-N15 -106°; N14-N15-C16-N17 -177° | 0.028
4: C1-O2-C3-O4 -1°; O2-C3-C5-C6 42°; C12-C13-N14-N15 -108°; N14-N15-C16-N17 -177° | 0.031
5: C1-O2-C3-O4 -1°; O2-C3-C5-C6 -116°; C12-C13-N14-N15 -113°; N14-N15-C16-N17 -178° | 0.033

### COC(=O)[C@]12CCCSC[C@@H]1C[C@H](/N=N/c1nnn[nH]1)O2

1: C1-O2-C3-O4 4°; O2-C3-C5-C6 -28°; C12-C13-N14-N15 -117°; N14-N15-C16-N17 -178° | 0.000
2: C1-O2-C3-O4 -2°; O2-C3-C5-C6 -18°; C12-C13-N14-N15 104°; N14-N15-C16-N17 -177° | 0.006
3: C1-O2-C3-O4 2°; O2-C3-C5-C6 164°; C12-C13-N14-N15 101°; N14-N15-C16-N17 176° | 0.057
4: C1-O2-C3-O4 1°; O2-C3-C5-C6 164°; C12-C13-N14-N15 48°; N14-N15-C16-N17 177° | 0.065
5: C1-O2-C3-O4 -6°; O2-C3-C5-C6 -174°; C12-C13-N14-N15 -121°; N14-N15-C16-N17 -173° | 0.176

### O=[N+]([O-])[C@H]1CC[C@H]2CCOC[C@H]2N1

1: O1-N2-C4-C5 -164° | 0.000
2: O1-N2-C4-C5 -96°; hydrogen bond N13-H···O1 2.11 Å | 0.106
3: O1-N2-C4-C5 -81° | 0.155
4: O1-N2-C4-C5 -147° | 0.196

### O=[N+]([O-])[C@H]1CC[C@H]2CCOC[C@@H]2N1

1: O1-N2-C4-C5 37°; N2 on C4 axial; C8 on C7 equatorial; C11 on C12 equatorial; C6 on C7 equatorial; N13 on C12 equatorial | 0.000
2: O1-N2-C4-C5 39° | 0.254